Bond dissociation enthalpy by substituent, computed (gas phase, 298.15 K, ±0.02 eV):

substituent: molecule; product; bond dissociation enthalpy (eV)
dimethylamino: CN(C)c1cccc(S(C)(=O)=O)c1; CN(C)c1[c]ccc(S(C)(=O)=O)c1 + [H]; 4.837
vinyl: C=Cc1cccc(S(C)(=O)=O)c1; C=Cc1[c]ccc(S(C)(=O)=O)c1 + [H]; 4.881
hydroxymethyl: CS(=O)(=O)c1cccc(CO)c1; CS(=O)(=O)c1cc[c]c(CO)c1 + [H]; 4.899
methylthio: CSc1cccc(S(C)(=O)=O)c1; CSc1[c]ccc(S(C)(=O)=O)c1 + [H]; 4.901
H: methylsulfonylbenzene, CS(=O)(=O)c1ccccc1; CS(=O)(=O)c1cc[c]cc1 + [H]; 4.902
chloromethyl: CS(=O)(=O)c1cccc(CCl)c1; CS(=O)(=O)c1cc[c]c(CCl)c1 + [H]; 4.920
acetamido: CC(=O)Nc1cccc(S(C)(=O)=O)c1; CC(=O)Nc1[c]ccc(S(C)(=O)=O)c1 + [H]; 4.922
propynyl: CC#Cc1cccc(S(C)(=O)=O)c1; CC#Cc1[c]ccc(S(C)(=O)=O)c1 + [H]; 4.948
acetoxy: CC(=O)Oc1cccc(S(C)(=O)=O)c1; CC(=O)Oc1[c]ccc(S(C)(=O)=O)c1 + [H]; 4.957
carboxy: CS(=O)(=O)c1cccc(C(=O)O)c1; CS(=O)(=O)c1cc[c]c(C(=O)O)c1 + [H]; 4.965
chloro: CS(=O)(=O)c1cccc(Cl)c1; CS(=O)(=O)c1cc[c]c(Cl)c1 + [H]; 4.978

4-nitrophenyl: CN(Cc1ccc([N+](=O)[O-])cc1)[N+](=O)[O-]; C[N][N+](=O)[O-] + [CH2]c1ccc([N+](=O)[O-])cc1; 3.089
ethynyl: C#CCN(C)[N+](=O)[O-]; C#C[CH2] + C[N][N+](=O)[O-]; 3.105
isopropenyl: C=C(C)CN(C)[N+](=O)[O-]; [CH2]C(=C)C + C[N][N+](=O)[O-]; 3.140
4-chlorophenyl: CN(Cc1ccc(Cl)cc1)[N+](=O)[O-]; C[N][N+](=O)[O-] + [CH2]c1ccc(Cl)cc1; 3.143
4-methylphenyl: Cc1ccc(CN(C)[N+](=O)[O-])cc1; [CH2]c1ccc(C)cc1 + C[N][N+](=O)[O-]; 3.170
dimethylamino: CN(C)CN(C)[N+](=O)[O-]; [CH2]N(C)C + C[N][N+](=O)[O-]; 3.423
acetyl: CC(=O)CN(C)[N+](=O)[O-]; [CH2]C(C)=O + C[N][N+](=O)[O-]; 3.437
carboxy: CN(CC(=O)O)[N+](=O)[O-]; C[N][N+](=O)[O-] + [CH2]C(=O)O; 3.469
cyclopropyl: CN(CC1CC1)[N+](=O)[O-]; C[N][N+](=O)[O-] + [CH2]C1CC1; 3.600
chloro: CN(CCl)[N+](=O)[O-]; C[N][N+](=O)[O-] + [CH2]Cl; 3.640
H: CN(C)[N+](=O)[O-]; [CH3] + C[N][N+](=O)[O-]; 3.651
nitro: CN(C[N+](=O)[O-])[N+](=O)[O-]; C[N][N+](=O)[O-] + [CH2][N+](=O)[O-]; 3.660
cyclobutyl: CN(CC1CCC1)[N+](=O)[O-]; C[N][N+](=O)[O-] + [CH2]C1CCC1; 3.677
methyl: CCN(C)[N+](=O)[O-]; [CH2]C + C[N][N+](=O)[O-]; 3.696
isopropyl: CC(C)CN(C)[N+](=O)[O-]; [CH2]C(C)C + C[N][N+](=O)[O-]; 3.719
allyl: C=CCCN(C)[N+](=O)[O-]; [CH2]CC=C + C[N][N+](=O)[O-]; 3.725
hydroxymethyl: CN(CCO)[N+](=O)[O-]; C[N][N+](=O)[O-] + [CH2]CO; 3.727
acetoxy: CC(=O)OCN(C)[N+](=O)[O-]; [CH2]OC(C)=O + C[N][N+](=O)[O-]; 3.752
aminomethyl: CN(CCN)[N+](=O)[O-]; C[N][N+](=O)[O-] + [CH2]CN; 3.752
hydroxy: CN(CO)[N+](=O)[O-]; C[N][N+](=O)[O-] + [CH2]O; 3.777

amino: Nc1ccoc1; Nc1[c]occ1 + [H]; 5.136
acetyl: CC(=O)c1ccoc1; CC(=O)c1[c]occ1 + [H]; 5.181
tert-butyl: CC(C)(C)c1ccoc1; CC(C)(C)c1[c]occ1 + [H]; 5.184
phenyl: c1ccc(-c2ccoc2)cc1; [c]1occc1-c1ccccc1 + [H]; 5.187
dimethylamino: CN(C)c1ccoc1; CN(C)c1[c]occ1 + [H]; 5.188
mercapto: Sc1ccoc1; Sc1[c]occ1 + [H]; 5.189
aminomethyl: NCc1ccoc1; NCc1[c]occ1 + [H]; 5.195
ethyl: CCc1ccoc1; CCc1[c]occ1 + [H]; 5.198
isopropyl: CC(C)c1ccoc1; CC(C)c1[c]occ1 + [H]; 5.200
hydroxymethyl: OCc1ccoc1; OCc1[c]occ1 + [H]; 5.200
H: furan, c1ccoc1; [c]1ccco1 + [H]; 5.200
methyl: Cc1ccoc1; Cc1[c]occ1 + [H]; 5.200
vinyl: C=Cc1ccoc1; C=Cc1[c]occ1 + [H]; 5.201
trifluoromethyl: FC(F)(F)c1ccoc1; FC(F)(F)c1[c]occ1 + [H]; 5.218
ethynyl: C#Cc1ccoc1; C#Cc1[c]occ1 + [H]; 5.237
hydroxy: Oc1ccoc1; Oc1[c]occ1 + [H]; 5.241
acetoxy: CC(=O)Oc1ccoc1; CC(=O)Oc1[c]occ1 + [H]; 5.254
bromo: Brc1ccoc1; Brc1[c]occ1 + [H]; 5.276
fluoro: Fc1ccoc1; Fc1[c]occ1 + [H]; 5.289
nitro: O=[N+]([O-])c1ccoc1; O=[N+]([O-])c1[c]occ1 + [H]; 5.311